Calculated isomers (gas phase, 298.15 K, machine-learned potential, ±0.01 eV):

C4H7NO2:

isomer: relative enthalpy (eV)
- C/N=C/OC(C)=O: 0.000
- C/N=C\OC(C)=O: 0.011

C9H14O3S:

- CC(=O)C[C@H]1CC[C@@H]([S@](C)=O)C1=O: 0.000
- CC(=O)C[C@H]1CC[C@@H]([S@@](C)=O)C1=O: 0.020
- CC(=O)C[C@H]1CC[C@H]([S@](C)=O)C1=O: 0.028
- CC(=O)C[C@H]1CC[C@H]([S@@](C)=O)C1=O: 0.035

C10H18O4S:

- CC[C@H]1C[C@H](C(=O)O)CC[C@@H]1S(C)(=O)=O: 0.000
- CC[C@H]1C[C@@H](C(=O)O)CC[C@@H]1S(C)(=O)=O: 0.004
- CC[C@H]1C[C@H](C(=O)O)CC[C@H]1S(C)(=O)=O: 0.038
- CC[C@H]1C[C@@H](C(=O)O)CC[C@H]1S(C)(=O)=O: 0.059